**Calculated conformers (isolated molecules, atoms numbered as in the SMILES, hydrogens last, ±0.1 kcal/mol)**

CC(=O)O[C@H](C[N+](=O)[O-])Oc1ccccc1:

{"conformer": "1", "shape": "C1-C2-O4-C5 -175°; C2-O4-C5-C6 -93°; O4-C5-C6-N7 -180°; C5-C6-N7-O8 -44°; O4-C5-O10-C11 -79°", "energy_above_the_lowest_kcal_per_mol": 0.00}
{"conformer": "2", "shape": "C1-C2-O4-C5 -175°; C2-O4-C5-C6 -89°; O4-C5-C6-N7 -179°; C5-C6-N7-O8 -42°; O4-C5-O10-C11 -80°", "energy_above_the_lowest_kcal_per_mol": 0.01}
{"conformer": "3", "shape": "C1-C2-O4-C5 180°; C2-O4-C5-C6 -122°; O4-C5-C6-N7 61°; C5-C6-N7-O8 59°; O4-C5-O10-C11 -77°", "energy_above_the_lowest_kcal_per_mol": 0.12}
{"conformer": "4", "shape": "C1-C2-O4-C5 177°; C2-O4-C5-C6 -111°; O4-C5-C6-N7 68°; C5-C6-N7-O8 85°; O4-C5-O10-C11 -75°", "energy_above_the_lowest_kcal_per_mol": 0.17}
{"conformer": "5", "shape": "C1-C2-O4-C5 -177°; C2-O4-C5-C6 -161°; O4-C5-C6-N7 72°; C5-C6-N7-O8 57°; O4-C5-O10-C11 -155°", "energy_above_the_lowest_kcal_per_mol": 1.00}

NC(=O)CC(=O)NCc1ccc(Cl)cc1:

{"conformer": "1", "shape": "H16-N1-C2-O3 -175°; N1-C2-C4-C5 -126°; C2-C4-C5-O6 140°; C4-C5-N7-C8 176°; C5-N7-C8-C9 -84°; hydrogen bond N7-H···O3 1.98 Å", "energy_above_the_lowest_kcal_per_mol": 0.00}
{"conformer": "2", "shape": "H16-N1-C2-O3 -7°; N1-C2-C4-C5 -46°; C2-C4-C5-O6 56°; C4-C5-N7-C8 178°; C5-N7-C8-C9 -95°; hydrogen bond N1-H···O6 2.04 Å", "energy_above_the_lowest_kcal_per_mol": 0.20}
{"conformer": "3", "shape": "H16-N1-C2-O3 178°; N1-C2-C4-C5 132°; C2-C4-C5-O6 -150°; C4-C5-N7-C8 176°; C5-N7-C8-C9 -90°; hydrogen bond N7-H···O3 1.97 Å", "energy_above_the_lowest_kcal_per_mol": 0.20}
{"conformer": "4", "shape": "H16-N1-C2-O3 171°; N1-C2-C4-C5 42°; C2-C4-C5-O6 -54°; C4-C5-N7-C8 -180°; C5-N7-C8-C9 96°; hydrogen bond N1-H···O6 2.02 Å", "energy_above_the_lowest_kcal_per_mol": 0.21}
{"conformer": "5", "shape": "H16-N1-C2-O3 -178°; N1-C2-C4-C5 -132°; C2-C4-C5-O6 149°; C4-C5-N7-C8 -175°; C5-N7-C8-C9 87°; hydrogen bond N7-H···O3 1.97 Å", "energy_above_the_lowest_kcal_per_mol": 0.24}

CC(=O)OBCOC(F)(F)F:

{"conformer": "1", "shape": "C1-C2-O4-B5 -179°; C2-O4-B5-C6 0°; O4-B5-C6-O7 179°; B5-C6-O7-C8 -180°; C6-O7-C8-F9 -180°", "energy_above_the_lowest_kcal_per_mol": 0.00}
{"conformer": "2", "shape": "C1-C2-O4-B5 162°; C2-O4-B5-C6 176°; O4-B5-C6-O7 -179°; B5-C6-O7-C8 -175°; C6-O7-C8-F9 -179°", "energy_above_the_lowest_kcal_per_mol": 0.55}
{"conformer": "3", "shape": "C1-C2-O4-B5 163°; C2-O4-B5-C6 -5°; O4-B5-C6-O7 -166°; B5-C6-O7-C8 84°; C6-O7-C8-F9 67°", "energy_above_the_lowest_kcal_per_mol": 0.70}
{"conformer": "4", "shape": "C1-C2-O4-B5 -153°; C2-O4-B5-C6 -170°; O4-B5-C6-O7 -161°; B5-C6-O7-C8 80°; C6-O7-C8-F9 66°", "energy_above_the_lowest_kcal_per_mol": 1.22}

C#CCCN(C=O)CCC=C:

{"conformer": "1", "shape": "C2-C3-C4-N5 -63°; C3-C4-N5-C6 -79°; C4-N5-C6-O7 2°; C4-N5-C8-C9 75°; N5-C8-C9-C10 65°", "energy_above_the_lowest_kcal_per_mol": 0.00}
{"conformer": "2", "shape": "C2-C3-C4-N5 -63°; C3-C4-N5-C6 102°; C4-N5-C6-O7 -179°; C4-N5-C8-C9 -103°; N5-C8-C9-C10 63°", "energy_above_the_lowest_kcal_per_mol": 0.54}
{"conformer": "3", "shape": "C2-C3-C4-N5 63°; C3-C4-N5-C6 -103°; C4-N5-C6-O7 -180°; C4-N5-C8-C9 94°; N5-C8-C9-C10 -180°", "energy_above_the_lowest_kcal_per_mol": 0.95}
{"conformer": "4", "shape": "C2-C3-C4-N5 177°; C3-C4-N5-C6 105°; C4-N5-C6-O7 177°; C4-N5-C8-C9 -92°; N5-C8-C9-C10 -178°", "energy_above_the_lowest_kcal_per_mol": 1.09}
{"conformer": "5", "shape": "C2-C3-C4-N5 -67°; C3-C4-N5-C6 -71°; C4-N5-C6-O7 5°; C4-N5-C8-C9 -74°; N5-C8-C9-C10 -177°", "energy_above_the_lowest_kcal_per_mol": 1.29}